Computed isomers (isolated molecules, 298.15 K):

C11H11F3N2O3S2 (±0.3 kcal/mol):

isomer	ΔH relative to the lowest isomer listed (kcal/mol)
CS[C@@H]1CO[C@H](OC(=O)c2cc(C(F)(F)F)ncn2)SC1	0.0
CS[C@@H]1CO[C@@H](OC(=O)c2cc(C(F)(F)F)ncn2)SC1	2.2

C10H14O3Si (±0.6 kcal/mol):

isomer	ΔH relative to the lowest isomer listed (kcal/mol)
COc1ccc([SiH2]COC(C)=O)cc1	0.0
COc1ccc(CC(=O)[C@@H](O)[SiH3])cc1	16.0

C8H17NO3 (±0.2 kcal/mol):

isomer	ΔH relative to the lowest isomer listed (kcal/mol)
COCC/C(=N\CCCO)OC	0.0
COCC/C(=N/CCCO)OC	5.7

C9H14N2 (±0.5 kcal/mol):

isomer	ΔH relative to the lowest isomer listed (kcal/mol)
Cc1ncncc1C(C)(C)C	0.0
CC(C)c1nc2c([nH]1)CCC2	0.3
Cc1ccc(N(C)C)cc1N	4.3
CCc1ccncc1N(C)C	13.5
N#CC1CCN(C2CC2)CC1	28.1
CN(C)/C(=C/CC#N)C1CC1	47.2

C10H11NO2S (±0.6 kcal/mol):

isomer	ΔH relative to the lowest isomer listed (kcal/mol)
Nc1ccc(C(=O)/C=C/[C@@H](O)S)cc1	0.0
CSC(=O)/C=C\[C@@H](O)c1ccncc1	4.8

C6H13N2O2P (±0.5 kcal/mol):

isomer	ΔH relative to the lowest isomer listed (kcal/mol)
CP(C)CN(C=O)CC(N)=O	0.0
CP(C)[C@@H](N)C(=O)NCC=O	12.0
CC(=O)N/C(CP(C)C)=N\O	32.9